Computed bond dissociation enthalpy by substituent (isolated molecules, 298.15 K, from a machine-learned potential, ±0.5 kcal/mol):

substituent	molecule	product	bond dissociation enthalpy (kcal/mol)
H	[SiH3]OCc1cccs1	[SiH2]OCc1cccs1 + [H]	92.2
4-methylphenyl	Cc1ccc([SiH2]OCc2cccs2)cc1	Cc1ccc([SiH]OCc2cccs2)cc1 + [H]	93.6
2-oxopropyl	CC(=O)C[SiH2]OCc1cccs1	CC(=O)C[SiH]OCc1cccs1 + [H]	93.9
benzyl	c1ccc(C[SiH2]OCc2cccs2)cc1	c1ccc(C[SiH]OCc2cccs2)cc1 + [H]	94.0
isopropyl	CC(C)[SiH2]OCc1cccs1	CC(C)[SiH]OCc1cccs1 + [H]	94.3
cyclopropyl	c1csc(CO[SiH2]C2CC2)c1	c1csc(CO[SiH]C2CC2)c1 + [H]	94.6